Conformers (calculated, isolated molecules, atoms numbered as in the SMILES, hydrogens last, from a machine-learned potential, ±0.4 kJ/mol):

**O=C(c1cccnc1)[C@@](O)(c1cccc(B(O)O)n1)c1ncsn1**

conformer: shape | relative energy (kJ/mol)
1: O1-C2-C3-C4 -169°; O1-C2-C9-O10 -15°; C2-C9-O10-H29 12°; C2-C9-C11-C12 -164°; C14-C15-B16-O17 1°; hydrogen bond O10-H···O1 1.91 Å; hydrogen bond O18-H···N19 2.27 Å | 0.0
2: O1-C2-C3-C4 5°; O1-C2-C9-O10 121°; C2-C9-O10-H29 -85°; C2-C9-C11-C12 -150°; C14-C15-B16-O17 -178°; hydrogen bond O10-H···N21 2.12 Å; hydrogen bond O17-H···N19 2.25 Å | 1.0
3: O1-C2-C3-C4 -9°; O1-C2-C9-O10 -118°; C2-C9-O10-H29 124°; C2-C9-C11-C12 59°; C14-C15-B16-O17 -179°; hydrogen bond O10-H···N19 1.90 Å | 3.1
4: O1-C2-C3-C4 176°; O1-C2-C9-O10 -124°; C2-C9-O10-H29 124°; C2-C9-C11-C12 61°; C14-C15-B16-O17 0°; hydrogen bond O10-H···N19 1.89 Å | 3.8
5: O1-C2-C3-C4 167°; O1-C2-C9-O10 -116°; C2-C9-O10-H29 -157°; C2-C9-C11-C12 -87°; C14-C15-B16-O17 -4°; hydrogen bond O10-H···N24 2.20 Å; hydrogen bond O18-H···N19 2.20 Å | 11.0

**O=C(c1cccnc1)[C@@H](S)c1cccc(C(F)(F)F)c1**

1: O1-C2-C3-C4 7°; O1-C2-C9-S10 -29°; C2-C9-S10-H26 40°; C2-C9-C11-C12 -47°; C14-C15-C16-F17 30° | 0.0
2: O1-C2-C3-C4 6°; O1-C2-C9-S10 -29°; C2-C9-S10-H26 41°; C2-C9-C11-C12 135°; C14-C15-C16-F17 -17° | 0.1
3: O1-C2-C3-C4 -2°; O1-C2-C9-S10 -14°; C2-C9-S10-H26 -179°; C2-C9-C11-C12 -51°; C14-C15-C16-F17 -151° | 1.1
4: O1-C2-C3-C4 -172°; O1-C2-C9-S10 -27°; C2-C9-S10-H26 32°; C2-C9-C11-C12 134°; C14-C15-C16-F17 70° | 3.1
5: O1-C2-C3-C4 -166°; O1-C2-C9-S10 -30°; C2-C9-S10-H26 41°; C2-C9-C11-C12 136°; C14-C15-C16-F17 -148° | 3.1

**O=C(c1cccnc1)[C@@]1([C@@H](O)c2ccccc2)CC[C@@H]1B(O)O**

1: O1-C2-C3-C4 21°; O1-C2-C9-C10 75°; C2-C9-C10-O11 61°; C9-C10-O11-H29 -179°; C9-C10-C12-C13 96°; hydrogen bond O23-H···O1 1.95 Å | 0.0
2: O1-C2-C3-C4 178°; O1-C2-C9-C10 93°; C2-C9-C10-O11 -61°; C9-C10-O11-H29 -174°; C9-C10-C12-C13 92°; hydrogen bond O22-H···O1 2.16 Å | 4.6
3: O1-C2-C3-C4 3°; O1-C2-C9-C10 -100°; C2-C9-C10-O11 -74°; C9-C10-O11-H29 178°; C9-C10-C12-C13 98° | 31.7
4: O1-C2-C3-C4 153°; O1-C2-C9-C10 130°; C2-C9-C10-O11 -164°; C9-C10-O11-H29 -72°; C9-C10-C12-C13 -61° | 34.8